Enthalpies of isomers (computed, gas phase, 298.15 K)

**C6H5ClN4O4S (±1.1 kJ/mol)**

isomer,enthalpy above the lowest of these (kJ/mol)
Cc1nc(S(=O)(=O)N(C#N)/C=N/O)oc1Cl,0.0
Cc1nc(S(=O)(=O)N(C#N)/C=N\O)oc1Cl,2.5

**C3H3N3O2 (±1.5 kJ/mol)**

isomer,enthalpy above the lowest of these (kJ/mol)
O=[N+]([O-])c1c[nH]cn1,0.0
O=[N+]([O-])c1cnc[nH]1,0.1
O=[N+]([O-])c1ncc[nH]1,5.9
O=[N+]([O-])c1cc[nH]n1,52.4
O=[N+]([O-])c1ccn[nH]1,52.4

**C2H5N3O (±0.7 kJ/mol)**

isomer,enthalpy above the lowest of these (kJ/mol)
N/N=C/C(N)=O,0.0
N/N=C\C(N)=O,0.4

**C14H26OSi (±1.1 kJ/mol)**

isomer,enthalpy above the lowest of these (kJ/mol)
CC(=O)C[Si](C)(C)[C@H]1CC[C@H]2CCCC[C@@H]21,0.0
CC(=O)C[Si](C)(C)[C@H]1CC[C@@H]2CCCC[C@@H]21,4.7
CC(=O)C[Si](C)(C)[C@H]1CC[C@H]2CCCC[C@H]21,7.2
CC(=O)C[Si](C)(C)[C@H]1CC[C@@H]2CCCC[C@H]21,9.6

**C18H23N3 (±1.3 kJ/mol)**

isomer,enthalpy above the lowest of these (kJ/mol)
C[C@H](c1ccc2cncnc2c1)[C@H]1CCC[C@@H]2NCC[C@H]12,0.0
C[C@H](c1ccc2cncnc2c1)[C@H]1CCC[C@H]2NCC[C@H]12,0.9
C[C@H](c1ccc2cncnc2c1)[C@@H]1CCC[C@H]2NCC[C@@H]12,4.6
C[C@H](c1ccc2cncnc2c1)[C@H]1CCC[C@@H]2NCC[C@@H]12,20.0

**C8H17N (±1.7 kJ/mol)**

isomer,enthalpy above the lowest of these (kJ/mol)
CC(C)[C@H]1CC[C@H](N)C1,0.0
CC(C)[C@H]1CC[C@@H]1CN,77.6
CC[C@H]1CC[C@@H]1N(C)C,120.2